## Vibrations, computed (gas phase, harmonic)

### NC(=O)/C=C/C=C/C=C\C(=O)O, C8H9NO3

Frequencies (harmonic, cm-1): 33, 43, 52, 87, 110, 138, 144, 228, 236, 259, 280, 382, 411, 432, 529, 558, 567, 610, 648, 709, 738, 745, 835, 857, 891, 910, 927, 978, 1008, 1044, 1084, 1116, 1158, 1186, 1215, 1254, 1298, 1320, 1326, 1338, 1390, 1467, 1623, 1630, 1669, 1680, 1759, 1789, 3141, 3151, 3158, 3174, 3212, 3214, 3612, 3753, 3774
Zero-point energy: 101.3 kcal/mol
Entropy at 298.15 K (vibrations below 60 cm^-1 counted as 60): 474.6 J/(mol K)
Rotational constants (GHz): 3.390, 0.252, 0.234

### NC(=O)/C=C/C=C\C=C\C(F)(F)F, C8H8F3NO

Frequencies (harmonic, cm-1): 1, 25, 45, 50, 90, 128, 137, 187, 190, 224, 290, 365, 370, 404, 467, 468, 556, 563, 590, 635, 670, 696, 721, 795, 865, 882, 883, 930, 971, 1003, 1023, 1041, 1089, 1145, 1174, 1196, 1238, 1272, 1300, 1312, 1334, 1351, 1382, 1458, 1625, 1633, 1681, 1707, 1759, 3156, 3160, 3175, 3184, 3194, 3205, 3614, 3756
Zero-point energy: 94.9 kcal/mol
Entropy at 298.15 K (vibrations below 60 cm^-1 counted as 60): 495.5 J/(mol K)
Rotational constants (GHz): 1.826, 0.235, 0.216

### NC(=O)/C=C/C=C/C=C\CCO, C9H13NO2

Frequencies (harmonic, cm-1): 27, 38, 62, 72, 114, 132, 175, 196, 230, 236, 248, 305, 357, 378, 419, 438, 522, 537, 561, 614, 659, 724, 774, 850, 858, 897, 904, 926, 962, 1000, 1006, 1033, 1063, 1085, 1092, 1144, 1178, 1201, 1217, 1240, 1277, 1301, 1321, 1332, 1348, 1383, 1387, 1424, 1451, 1492, 1519, 1625, 1631, 1676, 1685, 1757, 3010, 3048, 3104, 3112, 3143, 3145, 3159, 3163, 3167, 3177, 3610, 3749, 3805
Zero-point energy: 130.8 kcal/mol
Entropy at 298.15 K (vibrations below 60 cm^-1 counted as 60): 489.1 J/(mol K)
Rotational constants (GHz): 2.309, 0.266, 0.249

### NC(=O)/C=C/C=C\C=C/Cc1ccccc1, C14H15NO

Frequencies (harmonic, cm-1): 14, 19, 30, 43, 68, 120, 154, 162, 176, 203, 222, 257, 331, 358, 365, 410, 430, 468, 486, 543, 555, 598, 628, 640, 685, 709, 719, 756, 763, 817, 847, 859, 875, 923, 929, 940, 969, 975, 988, 1005, 1005, 1018, 1020, 1050, 1067, 1091, 1102, 1162, 1173, 1200, 1210, 1224, 1239, 1262, 1291, 1308, 1327, 1338, 1365, 1378, 1403, 1480, 1486, 1494, 1532, 1613, 1628, 1633, 1652, 1675, 1682, 1756, 3048, 3095, 3154, 3156, 3159, 3169, 3171, 3179, 3182, 3186, 3195, 3195, 3207, 3609, 3748
Zero-point energy: 160.6 kcal/mol
Entropy at 298.15 K (vibrations below 60 cm^-1 counted as 60): 531.0 J/(mol K)
Rotational constants (GHz): 1.584, 0.144, 0.140